Geometry, computed (isolated molecules, Å, at the energy minimum)

C=C/C=C/C=C\C=C/CC#N, C10H11N

22
C=C/C=C/C=C\C=C/CC#N
C -0.957 -4.560 -2.178
C -1.015 -3.257 -1.870
C -0.204 -2.644 -0.841
C -0.261 -1.334 -0.524
C 0.558 -0.747 0.510
C 0.573 0.550 0.892
C -0.234 1.602 0.308
C -0.260 2.889 0.690
C 0.525 3.486 1.826
C 1.460 4.511 1.354
N 2.191 5.320 0.968
H -1.578 -4.984 -2.953
H -0.282 -5.226 -1.657
H -1.699 -2.609 -2.406
H 0.483 -3.289 -0.302
H -0.952 -0.702 -1.069
H 1.225 -1.430 1.024
H 1.253 0.819 1.689
H -0.872 1.332 -0.523
H -0.893 3.580 0.150
H 1.090 2.734 2.371
H -0.151 3.960 2.539

Rotational constants (GHz): 5.047, 0.281, 0.278

C=C/C=C/C=C\C=C\CC#N, C10H11N

22
C=C/C=C/C=C\C=C\CC#N
C 2.560 -1.364 -3.933
C 1.775 -1.226 -2.855
C 1.640 0.011 -2.117
C 0.851 0.151 -1.032
C 0.729 1.395 -0.310
C -0.038 1.616 0.781
C -0.882 0.633 1.429
C -1.622 0.914 2.510
C -2.515 -0.062 3.224
C -2.506 -1.394 2.622
N -2.481 -2.438 2.127
H 3.142 -0.532 -4.308
H 2.635 -2.303 -4.459
H 1.201 -2.073 -2.498
H 2.212 0.864 -2.470
H 0.287 -0.710 -0.692
H 1.314 2.224 -0.693
H -0.030 2.607 1.219
H -0.915 -0.370 1.021
H -1.602 1.912 2.933
H -3.544 0.301 3.234
H -2.212 -0.159 4.269

Rotational constants (GHz): 1.956, 0.395, 0.329

CCCO[SiH2]c1ccc([N+](=O)[O-])cc1, C9H13NO3Si

27
CCCO[SiH2]c1ccc([N+](=O)[O-])cc1
C -3.222 -0.379 0.374
C -2.834 -1.729 0.956
C -1.363 -2.033 0.779
O -1.062 -2.115 -0.613
Si 0.456 -1.945 -1.189
C 1.133 -0.264 -0.735
C 0.346 0.884 -0.905
C 0.826 2.143 -0.572
C 2.112 2.241 -0.064
N 2.630 3.569 0.300
O 3.763 3.629 0.754
O 1.894 4.529 0.128
C 2.926 1.136 0.122
C 2.423 -0.115 -0.215
H -3.018 -0.350 -0.695
H -4.282 -0.177 0.521
H -2.658 0.425 0.850
H -3.057 -1.759 2.024
H -3.411 -2.525 0.483
H -1.105 -2.983 1.254
H -0.762 -1.244 1.246
H 1.388 -2.947 -0.628
H 0.343 -2.099 -2.647
H -0.660 0.795 -1.295
H 0.230 3.034 -0.696
H 3.918 1.265 0.526
H 3.046 -0.987 -0.064

Rotational constants (GHz): 1.153, 0.286, 0.248